Bonds broken and formed (calculated, gas phase, 298.15 K, bond dissociation enthalpies in kJ/mol, ±2 kJ/mol):

OCc1cscc1F + ClCl (chlorine) -> OCCl + Fc1cscc1Cl; broken C-C in OCc1cscc1F 433, Cl-Cl in ClCl (chlorine) 242; formed C-Cl in OCCl 348, C-Cl in Fc1cscc1Cl 409; ΔH 675 - 757 = -82 kJ/mol